Calculated enthalpies of isomers (isolated molecules, 298.15 K)

C10H15ClN8O (±0.013 eV):

isomer: ΔH relative to the lowest isomer listed (eV)
CN(C)C[C@H]1N[C@H](/N=N/c2nc(C#N)n[nH]2)[C@@H](O)[C@@H]1Cl: 0.000
CN(C)C[C@H]1N[C@@H](/N=N/c2nc(C#N)n[nH]2)[C@H](O)[C@H]1Cl: 0.161
CN(C)C[C@H]1N[C@H](/N=N\c2nc(C#N)n[nH]2)[C@@H](O)[C@@H]1Cl: 0.339

C5H8BrNO2 (±0.008 eV):

N#CC[C@H](O)[C@@H](O)CBr: 0.000
N#CC[C@H](O)[C@H](O)CBr: 0.014

C6H7NO2S (±0.02 eV):

NC(=O)c1cscc1CO: 0.000
CC(=O)Oc1cscc1N: 0.378

C9H18O3 (±0.02 eV):

CCC(CCC(C)=O)(OC)OC: 0.000
C=C(C)CC(CCO)(OC)OC: 0.816
COC(CC(C)C)(OC)[C@H]1CO1: 1.406

C8H8FNO (±0.009 eV):

O[C@H]1N[C@H]1c1ccc(F)cc1: 0.000
O[C@H]1N[C@@H]1c1ccc(F)cc1: 0.038

C6H9Br (±0.007 eV):

C=CC/C=C(/C)Br: 0.000
C=CC/C=C(\C)Br: 0.056